Computed conformers (isolated molecules, atoms numbered as in the SMILES, hydrogens last, machine-learned potential, ±0.1 kcal/mol)

CCO[C@H]1CC[C@H]1N(C)C:

conformer	shape	ΔE (kcal/mol)
1	C1-C2-O3-C4 -179°; C2-O3-C4-C5 82°; C6-C7-N8-C9 170°	0.00
2	C1-C2-O3-C4 179°; C2-O3-C4-C5 69°; C6-C7-N8-C9 172°	0.10
3	C1-C2-O3-C4 175°; C2-O3-C4-C5 -180°; C6-C7-N8-C9 -79°	0.34

CCO[C@H]1CC[C@@H]1N(C)C:

conformer	shape	ΔE (kcal/mol)
1	C1-C2-O3-C4 180°; C2-O3-C4-C5 74°; C6-C7-N8-C9 -172°	0.00
2	C1-C2-O3-C4 -71°; C2-O3-C4-C5 91°; C6-C7-N8-C9 -171°	1.17
3	C1-C2-O3-C4 82°; C2-O3-C4-C5 80°; C6-C7-N8-C9 66°	1.26
4	C1-C2-O3-C4 179°; C2-O3-C4-C5 -179°; C6-C7-N8-C9 -51°	1.93
5	C1-C2-O3-C4 179°; C2-O3-C4-C5 74°; C6-C7-N8-C9 -62°	1.99

CCO[C@H]1CC[C@H]1NC(C)=O:

conformer	shape	ΔE (kcal/mol)
1	C1-C2-O3-C4 177°; C2-O3-C4-C5 177°; C6-C7-N8-C9 -82°; C7-N8-C9-C10 -177°	0.00
2	C1-C2-O3-C4 180°; C2-O3-C4-C5 82°; C6-C7-N8-C9 -110°; C7-N8-C9-C10 -178°	0.11
3	C1-C2-O3-C4 71°; C2-O3-C4-C5 161°; C6-C7-N8-C9 -81°; C7-N8-C9-C10 -176°	0.89

CCO[C@H]1CC[C@H]1Nc1nc(O)c(C(F)(F)F)cc1NN:

conformer	shape	ΔE (kcal/mol)
1	C1-C2-O3-C4 177°; C2-O3-C4-C5 82°; C6-C7-N8-C9 -77°; C7-N8-C9-N10 -7°; N10-C11-O12-H34 0°	0.00
2	C1-C2-O3-C4 -81°; C2-O3-C4-C5 178°; C6-C7-N8-C9 -70°; C7-N8-C9-N10 -7°; N10-C11-O12-H34 0°	0.94
3	C1-C2-O3-C4 82°; C2-O3-C4-C5 83°; C6-C7-N8-C9 -71°; C7-N8-C9-N10 -10°; N10-C11-O12-H34 0°	1.43
4	C1-C2-O3-C4 168°; C2-O3-C4-C5 166°; C6-C7-N8-C9 -174°; C7-N8-C9-N10 13°; N10-C11-O12-H34 171°	2.25
5	C1-C2-O3-C4 -84°; C2-O3-C4-C5 163°; C6-C7-N8-C9 -72°; C7-N8-C9-N10 -13°; N10-C11-O12-H34 0°	2.42

CCO[C@H]1CC[C@@H]1Nc1nc(O)c(C(F)(F)F)cc1NN:

conformer	shape	ΔE (kcal/mol)
1	C1-C2-O3-C4 179°; C2-O3-C4-C5 74°; C6-C7-N8-C9 75°; C7-N8-C9-N10 10°; N10-C11-O12-H34 0°	0.00
2	C1-C2-O3-C4 -179°; C2-O3-C4-C5 -177°; C6-C7-N8-C9 142°; C7-N8-C9-N10 10°; N10-C11-O12-H34 -1°	0.45
3	C1-C2-O3-C4 179°; C2-O3-C4-C5 75°; C6-C7-N8-C9 178°; C7-N8-C9-N10 -10°; N10-C11-O12-H34 3°	0.52
4	C1-C2-O3-C4 -177°; C2-O3-C4-C5 -179°; C6-C7-N8-C9 -52°; C7-N8-C9-N10 -4°; N10-C11-O12-H34 0°	0.83
5	C1-C2-O3-C4 -72°; C2-O3-C4-C5 89°; C6-C7-N8-C9 76°; C7-N8-C9-N10 9°; N10-C11-O12-H34 0°	1.70

CCO[C@H]1CC[C@]2(B(O)O)CSCN[C@]2(C#N)C1:

conformer	shape	ΔE (kcal/mol)
1	C1-C2-O3-C4 -177°; C2-O3-C4-C5 170°; C6-C7-B8-O9 18°; C7-B8-O9-H29 178°; C7-B8-O10-H30 8°; O3 on C4 axial; B8 on C7 equatorial; C11 on C7 axial; N14 on C15 equatorial; C16 on C15 axial; C6 on C7 equatorial; B8 on C7 axial; C16 on C15 equatorial; C18 on C15 axial	0.00
2	C1-C2-O3-C4 -176°; C2-O3-C4-C5 170°; C6-C7-B8-O9 125°; C7-B8-O9-H29 -177°; C7-B8-O10-H30 -177°; O3 on C4 axial; B8 on C7 equatorial; C11 on C7 axial; N14 on C15 equatorial; C16 on C15 axial; C6 on C7 equatorial; B8 on C7 axial; C16 on C15 equatorial; C18 on C15 axial; hydrogen bond N14-H···O9 2.29 Å	2.21
3	C1-C2-O3-C4 85°; C2-O3-C4-C5 85°; C6-C7-B8-O9 -164°; C7-B8-O9-H29 8°; C7-B8-O10-H30 178°; O3 on C4 axial; B8 on C7 equatorial; C11 on C7 axial; N14 on C15 equatorial; C16 on C15 axial; C6 on C7 equatorial; B8 on C7 axial; C16 on C15 equatorial; C18 on C15 axial	2.77
4	C1-C2-O3-C4 -170°; C2-O3-C4-C5 165°; C6-C7-B8-O9 -50°; C7-B8-O9-H29 -177°; C7-B8-O10-H30 170°	5.58